**Reaction enthalpies from bond strengths, computed (isolated molecules, 298.15 K, bond dissociation enthalpies in kcal/mol, ±0.5 kcal/mol)**

O=C1CC([N+](=O)[O-])CCN1Br + hydrogen ([H][H]) -> O=C1CCCCN1Br + O=[NH+][O-]; broken C-N in O=C1CC([N+](=O)[O-])CCN1Br 60.4, H-H in hydrogen ([H][H]) 104.1; formed C-H in O=C1CCCCN1Br 99.3, N-H in O=[NH+][O-] 70.4; ΔH 164.5 - 169.7 = -5.2 kcal/mol